Distorted molecules: computed positions (Å) and forces (kJ/mol/Å, ±0.9); atoms in the order of the SMILES, hydrogens last

**C=CC/C(C)=C\c1cccs1**

Energy above the relaxed shape: 58.1 kJ/mol

C1: at (-1.135, -2.133, -0.892); force (-211.8, -222.7, 104.9)
C2: at (-0.642, -1.292, -1.748); force (7.1, 99.0, -185.3)
C3: at (0.460, -0.329, -1.489); force (145.7, -31.7, -29.2)
C4: at (1.248, -0.577, -0.196); force (-32.3, 20.7, -172.0)
C5: at (2.322, -1.612, -0.311); force (-167.0, -101.5, 5.7)
C6: at (1.045, 0.119, 0.915); force (-102.1, 74.3, 112.8)
C7: at (-0.048, 1.158, 1.143); force (622.5, -167.9, 177.1)
C8: at (-1.225, 1.263, 0.658); force (-505.7, 91.0, -180.9)
C9: at (-1.932, 2.441, 1.163); force (-87.9, -169.0, -143.5)
C10: at (-1.207, 3.106, 2.046); force (86.3, 167.3, 143.0)
S11: at (0.355, 2.416, 2.292); force (-44.9, -16.8, -35.7)
H12: at (-0.799, -2.239, 0.119); force (37.4, 15.8, 36.9)
H13: at (-2.004, -2.802, -1.129); force (97.4, 74.5, -2.0)
H14: at (-1.084, -1.265, -2.758); force (28.3, 8.0, 48.1)
H15: at (1.171, -0.390, -2.355); force (-33.9, -10.6, 65.0)
H16: at (0.096, 0.682, -1.554); force (-30.5, 46.2, 23.4)
H17: at (1.895, -2.591, -0.631); force (14.9, 61.4, 19.2)
H18: at (2.766, -1.755, 0.634); force (67.3, -24.6, 106.1)
H19: at (3.065, -1.377, -1.017); force (85.3, 53.3, -90.6)
H20: at (1.672, -0.118, 1.787); force (-26.5, 26.6, -32.2)
H21: at (-1.693, 0.552, -0.033); force (29.4, 32.9, 33.3)
H22: at (-2.946, 2.676, 0.856); force (19.9, 11.3, 13.4)
H23: at (-1.459, 4.028, 2.569); force (1.3, -37.8, -17.4)

Bond to hydrogen, length, relaxed length, force on H away from its neighbour:
C1–H12 1.071 1.083 45.0
C1–H13 1.122 1.080 -119.4
C2–H14 1.103 1.085 -55.2
C3–H15 1.122 1.094 -71.1
C3–H16 1.076 1.092 52.3
C5–H17 1.115 1.092 -65.1
C5–H18 1.054 1.087 126.8
C5–H19 1.052 1.092 133.0
C6–H20 1.100 1.085 -46.4
C8–H21 1.096 1.080 -54.9
C9–H22 1.085 1.078 -19.9
C10–H23 1.090 1.076 -40.6

**NCC(=O)C(=O)c1ccncc1**

Energy above the relaxed shape: 443.3 kJ/mol

N1: at (-1.987, -1.483, 3.074); force (-272.5, -259.6, -417.9)
C2: at (-1.043, -1.760, 1.980); force (-183.2, 90.1, 29.8)
C3: at (-0.503, -0.507, 1.394); force (405.7, -481.6, -282.3)
O4: at (-0.607, 0.554, 1.797); force (-165.3, 607.0, 266.8)
C5: at (0.658, -0.667, 0.253); force (-429.1, -283.2, 492.9)
O6: at (1.283, -1.668, 0.242); force (198.7, -268.8, 32.7)
C7: at (0.749, 0.279, -0.662); force (222.3, 610.3, -948.9)
C8: at (-0.022, 1.396, -0.991); force (-70.9, 81.9, 25.4)
C9: at (0.090, 2.313, -2.111); force (176.5, -589.7, 406.9)
N10: at (1.046, 1.998, -2.874); force (183.5, 410.4, -524.4)
C11: at (1.941, 1.070, -2.814); force (-1070.8, -106.5, 1139.5)
C12: at (1.655, 0.123, -1.790); force (433.9, -203.0, 106.2)
H13: at (-1.629, -1.004, 3.757); force (357.7, 249.6, 494.5)
H14: at (-2.665, -0.756, 2.846); force (-22.6, -62.3, -106.0)
H15: at (-0.268, -2.462, 2.256); force (4.2, -3.7, -4.9)
H16: at (-1.624, -2.128, 1.139); force (-5.8, -83.4, -0.3)
H17: at (-0.766, 1.547, -0.324); force (-238.2, 98.8, 194.1)
H18: at (-0.470, 3.128, -2.262); force (-211.8, 261.0, -44.0)
H19: at (2.569, 0.886, -3.405); force (873.7, -187.5, -857.0)
H20: at (2.475, -0.715, -1.722); force (-186.0, 120.3, -3.2)

Bond to hydrogen, length, relaxed length, force on H away from its neighbour:
N1–H13 0.908 1.012 644.8
N1–H14 1.020 1.012 -5.7
C2–H15 1.081 1.091 4.2
C2–H16 1.086 1.093 31.6
C8–H17 1.011 1.077 318.2
C9–H18 1.000 1.082 337.9
C11–H19 0.882 1.082 1235.8
C12–H20 1.174 1.080 -215.9

**COCC(=O)/C=C/[C@@H](O)Cl**

Energy above the relaxed shape: 798.0 kJ/mol

C1: at (0.514, -1.710, 1.975); force (365.8, -372.7, -1063.0)
O2: at (1.657, -0.868, 1.357); force (-0.3, -1338.2, -134.4)
C3: at (1.560, 0.329, 1.507); force (292.8, 484.4, 871.4)
C4: at (0.611, 0.929, 0.828); force (-1165.4, 1094.7, -115.5)
O5: at (-0.103, 1.988, 1.328); force (355.9, -383.3, -94.2)
C6: at (0.032, 0.604, -0.466); force (784.4, -585.5, 289.9)
C7: at (-1.028, 1.009, -0.993); force (643.3, -1100.1, -857.6)
C8: at (-1.385, 0.475, -2.324); force (-341.1, 78.2, 42.2)
O9: at (-0.727, -0.433, -2.966); force (366.5, -159.4, 341.2)
Cl10: at (-3.291, -0.123, -1.979); force (130.7, 43.2, -44.8)
H11: at (-0.243, -1.481, 1.351); force (-342.1, 133.5, -35.3)
H12: at (0.688, -2.890, 1.545); force (12.4, 307.9, 143.1)
H13: at (0.735, -1.649, 2.864); force (54.9, 74.9, 901.7)
H14: at (1.573, 0.558, 2.752); force (-41.9, 53.1, -274.7)
H15: at (2.446, 0.696, 1.181); force (308.5, 197.1, -79.8)
H16: at (0.694, -0.339, -0.717); force (-171.5, 158.2, -121.1)
H17: at (-1.527, 1.614, -0.675); force (-966.8, 1171.6, 598.7)
H18: at (-1.478, 1.297, -2.942); force (-126.0, 186.5, -123.1)
H19: at (-0.961, -0.828, -3.750); force (-159.9, -44.1, -244.6)

Bond to hydrogen, length, relaxed length, force on H away from its neighbour:
C1–H11 1.007 1.095 309.3
C1–H12 1.268 1.085 -333.4
C1–H13 0.918 1.092 891.3
C3–H14 1.266 1.094 -261.0
C3–H15 1.013 1.092 366.9
C6–H16 1.179 1.079 -197.0
C7–H17 0.846 1.083 1632.6
C8–H18 1.033 1.089 233.5
O9–H19 0.909 0.960 271.4

**C=CCc1cc(SC)n[nH]1**

Energy above the relaxed shape: 81.4 kJ/mol

C1: at (3.671, -0.713, -0.511); force (105.3, 108.1, -67.0)
C2: at (2.696, -0.950, 0.352); force (-102.6, -99.6, 52.3)
C3: at (1.959, 0.103, 1.177); force (-200.4, -12.6, -465.4)
C4: at (0.432, 0.221, 0.678); force (426.3, -108.0, -206.3)
C5: at (-0.707, 0.368, 1.320); force (-229.8, 18.7, 190.2)
C6: at (-1.737, 0.354, 0.359); force (62.0, 23.0, -168.2)
S7: at (-3.433, 0.596, 0.631); force (-5.1, -12.7, -13.6)
C8: at (-3.998, 0.454, -1.079); force (-26.4, -140.0, 23.2)
N9: at (-1.221, 0.222, -0.902); force (6.5, -30.9, 175.4)
N10: at (0.116, 0.090, -0.650); force (152.1, -25.5, -203.7)
H11: at (3.982, 0.353, -0.674); force (-6.2, -113.3, 6.1)
H12: at (4.222, -1.513, -1.049); force (-61.3, 70.4, 39.8)
H13: at (2.362, -2.003, 0.450); force (15.1, 73.8, 20.9)
H14: at (2.428, 1.052, 0.949); force (12.6, 23.3, 79.6)
H15: at (1.847, -0.232, 2.129); force (30.5, -27.4, 291.9)
H16: at (-0.817, 0.402, 2.384); force (-13.7, 19.9, 21.2)
H17: at (-3.588, 1.262, -1.659); force (2.9, 12.5, -29.4)
H18: at (-3.723, -0.556, -1.507); force (-18.7, 122.5, 44.8)
H19: at (-5.087, 0.508, -0.985); force (20.8, 13.2, -25.5)
H20: at (0.776, -0.179, -1.476); force (-169.8, 84.6, 234.0)

Bond to hydrogen, length, relaxed length, force on H away from its neighbour:
C1–H11 1.122 1.083 -110.2
C1–H12 1.110 1.080 -100.4
C2–H13 1.109 1.084 -72.8
C3–H14 1.083 1.092 9.1
C3–H15 1.015 1.090 279.3
C5–H16 1.070 1.075 23.1
C8–H17 1.076 1.086 26.3
C8–H18 1.131 1.085 -130.9
C8–H19 1.094 1.086 -22.2
N10–H20 1.091 1.003 -300.7

**COc1ccc(/C=N/CBr)cc1**

Energy above the relaxed shape: 925.5 kJ/mol

C1: at (3.956, 1.463, 0.564); force (-932.8, 1270.6, -248.1)
O2: at (3.505, 0.400, 0.368); force (-944.4, -1644.0, -136.9)
C3: at (1.937, 0.234, 0.245); force (172.3, -140.1, 128.2)
C4: at (1.033, 1.374, 0.428); force (689.0, 105.7, -238.6)
C5: at (-0.165, 1.175, -0.094); force (-387.5, -629.3, 88.7)
C6: at (-0.873, -0.185, -0.105); force (729.3, 62.1, 6.8)
C7: at (-2.240, -0.281, -0.389); force (426.6, -253.6, 118.5)
N8: at (-2.668, -1.433, -0.340); force (-448.1, -302.1, -120.8)
C9: at (-4.134, -1.522, -0.622); force (263.0, 524.2, -240.2)
Br10: at (-4.479, -2.430, -2.280); force (-13.2, 47.8, 50.4)
C11: at (0.033, -1.369, 0.073); force (259.7, 882.1, -63.3)
C12: at (1.448, -1.217, 0.143); force (74.3, 279.2, 275.0)
H13: at (4.821, 1.516, 0.583); force (1417.3, 28.2, 65.2)
H14: at (3.544, 1.972, 1.393); force (-51.0, 137.2, 102.7)
H15: at (3.702, 1.973, -0.507); force (61.9, 137.0, 194.9)
H16: at (1.572, 2.467, 0.266); force (-147.1, -269.7, 100.7)
H17: at (-0.883, 1.861, -0.084); force (-234.7, 339.4, -43.7)
H18: at (-2.604, 0.609, -0.423); force (-377.1, 506.1, -90.1)
H19: at (-4.699, -0.466, -0.313); force (136.5, -119.6, -239.5)
H20: at (-4.602, -1.855, 0.132); force (-280.7, -460.4, 492.0)
H21: at (-0.238, -2.269, 0.057); force (-288.7, -672.6, 9.2)
H22: at (2.106, -2.039, 0.711); force (-124.6, 172.0, -211.5)

Bond to hydrogen, length, relaxed length, force on H away from its neighbour:
C1–H13 0.867 1.084 1417.5
C1–H14 1.056 1.091 166.6
C1–H15 1.213 1.090 -127.4
C4–H16 1.229 1.078 -317.5
C5–H17 0.993 1.083 403.7
C7–H18 0.962 1.096 614.0
C9–H19 1.237 1.091 -224.3
C9–H20 0.948 1.084 691.7
C11–H21 0.940 1.080 727.0
C12–H22 1.196 1.080 -287.1

**COCC(OC)(OC)c1ccc(Cl)cc1**

Energy above the relaxed shape: 192.6 kJ/mol

C1: at (-0.344, 1.036, 3.274); force (88.0, 93.9, 182.6)
O2: at (0.244, 0.529, 2.130); force (-81.8, -20.0, -68.6)
C3: at (-0.075, 1.381, 1.048); force (81.4, -253.0, -72.6)
C4: at (0.421, 0.614, -0.193); force (-62.4, 70.5, -108.1)
O5: at (0.249, 1.581, -1.233); force (79.2, -58.4, -49.5)
C6: at (0.831, 1.163, -2.528); force (-697.0, -17.3, 199.3)
O7: at (1.745, 0.240, -0.132); force (-39.2, -178.1, -40.0)
C8: at (2.638, 1.217, 0.216); force (248.1, -308.4, 481.8)
C9: at (-0.409, -0.646, -0.480); force (-41.9, -112.6, -57.2)
C10: at (0.128, -1.935, -0.155); force (-158.8, 198.8, 6.7)
C11: at (-0.681, -3.030, -0.267); force (-160.8, -320.1, -166.0)
C12: at (-1.962, -2.947, -0.912); force (142.5, -5.9, 163.0)
Cl13: at (-3.014, -4.332, -1.091); force (55.4, 42.3, 3.2)
C14: at (-2.432, -1.694, -1.220); force (-362.4, -98.7, -229.2)
C15: at (-1.737, -0.570, -1.124); force (545.3, 201.8, 293.3)
H16: at (-0.113, 0.355, 4.113); force (-0.6, 33.3, -39.7)
H17: at (0.191, 2.022, 3.456); force (-100.3, -70.7, 32.6)
H18: at (-1.445, 1.167, 3.275); force (48.1, 1.1, -49.7)
H19: at (-1.133, 1.464, 0.898); force (-64.8, 50.8, 26.4)
H20: at (0.453, 2.297, 1.133); force (14.3, 108.3, 6.3)
H21: at (0.475, 1.943, -3.114); force (-33.2, 105.3, -146.0)
H22: at (1.779, 1.059, -2.567); force (633.2, -36.6, 33.4)
H23: at (0.369, 0.218, -2.801); force (-9.5, -4.4, -23.7)
H24: at (2.512, 2.044, -0.301); force (-54.9, 397.0, -231.3)
H25: at (3.693, 0.819, 0.066); force (-134.6, 37.8, 3.4)
H26: at (2.541, 1.404, 1.367); force (28.6, 3.8, -184.0)
H27: at (1.056, -2.060, 0.329); force (95.8, 23.0, 25.2)
H28: at (-0.345, -4.101, -0.077); force (-18.0, 163.9, 10.5)
H29: at (-3.415, -1.577, -1.727); force (53.2, -49.6, 54.3)
H30: at (-1.975, 0.459, -1.305); force (-93.1, 1.9, -56.4)

Bond to hydrogen, length, relaxed length, force on H away from its neighbour:
C1–H16 1.105 1.085 -50.8
C1–H17 1.136 1.095 -103.3
C1–H18 1.109 1.094 -47.7
C3–H19 1.072 1.094 64.2
C3–H20 1.061 1.096 101.1
C6–H21 1.039 1.086 172.9
C6–H22 0.954 1.089 631.5
C6–H23 1.087 1.091 13.8
C8–H24 0.983 1.091 462.5
C8–H25 1.138 1.086 -138.5
C8–H26 1.170 1.090 -182.8
C10–H27 1.054 1.078 93.2
C11–H28 1.138 1.080 -157.8
C14–H29 1.112 1.080 -77.0
C15–H30 1.072 1.083 32.0